Bond lengths and angles of O=C(O)n1cccc1C(F)F (computed, gas phase, atoms numbered as in the SMILES, hydrogens last):

| bond | length (Å) |
| --- | --- |
| O1=C2 | 1.200 |
| C2-O3 | 1.341 |
| C2-N4 | 1.386 |
| N4:C5 | 1.390 |
| C5:C6 | 1.360 |
| C6:C7 | 1.430 |
| C7:C8 | 1.362 |
| C8-C9 | 1.491 |
| C9-F10 | 1.358 |
| C9-F11 | 1.361 |
| C8:N4 | 1.393 |
| O3-H12 | 0.964 |
| C5-H13 | 1.073 |
| C6-H14 | 1.075 |
| C7-H15 | 1.075 |
| C9-H16 | 1.085 |

| angle | value (degrees) |
| --- | --- |
| O1-C2-O3 | 124.6 |
| O1-C2-N4 | 124.6 |
| O3-C2-N4 | 110.9 |
| C2-N4-C5 | 126.0 |
| C2-N4-C8 | 125.3 |
| C5-N4-C8 | 108.6 |
| N4-C5-C6 | 108.0 |
| C5-C6-C7 | 107.7 |
| C6-C7-C8 | 107.8 |
| C7-C8-C9 | 128.3 |
| C7-C8-N4 | 107.8 |
| C9-C8-N4 | 123.8 |
| C8-C9-F10 | 108.0 |
| C8-C9-F11 | 110.4 |